## Computed reaction enthalpies from bond strengths (gas phase, 298.15 K, bond dissociation enthalpies in kcal/mol, machine-learned potential, ±0.5 kcal/mol)

CSCCCC#N + chlorine, ClCl → hydrogen chloride, Cl + CSC(Cl)CCC#N
Broken: H-C in CSCCCC#N 92.7, Cl-Cl in chlorine, ClCl 57.8
Formed: H-Cl in hydrogen chloride, Cl 103.0, C-Cl in CSC(Cl)CCC#N 77.3
ΔH = 150.5 - 180.3 = -29.8 kcal/mol